# Geometry (calculated, isolated molecules, Å, at the energy minimum)

## O=C(O)c1cc(F)oc1O, C5H3FO4

13
O=C(O)c1cc(F)oc1O
O -0.281 -1.240 -2.000
C -0.036 -1.304 -0.804
O 0.199 -2.466 -0.182
C 0.023 -0.142 0.039
C 0.285 0.082 1.447
C 0.183 1.411 1.587
F 0.312 2.213 2.611
O -0.115 2.059 0.421
C -0.207 1.091 -0.503
O -0.490 1.464 -1.729
H 0.129 -3.155 -0.855
H 0.510 -0.639 2.209
H -0.511 0.627 -2.239

Rotational constants (GHz): 2.628, 0.995, 0.722

## CN(C)[C@H]1[C@@H](Br)c2c(ncc3ncnnc23)SC[C@@]1(Cl)N(C)C, C14H18BrClN6S

41
CN(C)[C@H]1[C@@H](Br)c2c(ncc3ncnnc23)SC[C@@]1(Cl)N(C)C
C 1.637 -1.652 1.545
N 0.237 -1.281 1.705
C 0.056 -0.522 2.930
C -0.377 -0.617 0.566
C 0.540 0.473 -0.047
Br 1.729 -0.076 -1.534
C -0.120 1.764 -0.419
C -1.415 1.930 -0.876
N -2.006 3.156 -1.065
C -1.315 4.241 -0.874
C 0.045 4.212 -0.463
N 0.741 5.352 -0.288
C 1.969 5.175 0.139
N 2.566 3.990 0.443
N 1.901 2.887 0.268
C 0.628 2.962 -0.214
S -2.581 0.675 -1.223
C -1.574 -0.759 -1.631
C -1.048 -1.573 -0.450
Cl -2.612 -2.186 0.411
N -0.250 -2.669 -0.874
C -0.531 -3.214 -2.195
C -0.117 -3.777 0.073
H 1.797 -2.122 0.579
H 1.897 -2.362 2.330
H 2.321 -0.797 1.628
H -1.005 -0.358 3.109
H 0.461 -1.094 3.763
H 0.569 0.452 2.913
H -1.219 -0.051 0.971
H 1.282 0.721 0.705
H -1.799 5.197 -1.032
H 2.591 6.045 0.292
H -2.246 -1.375 -2.222
H -0.752 -0.436 -2.266
H 0.172 -4.026 -2.366
H -0.373 -2.475 -2.975
H -1.546 -3.622 -2.273
H -0.113 -3.410 1.091
H -0.953 -4.475 -0.038
H 0.813 -4.304 -0.136

Rotational constants (GHz): 0.320, 0.155, 0.137

## CCc1cccc(C(=O)NCC=O)c1, C11H13NO2

27
CCc1cccc(C(=O)NCC=O)c1
C 1.819 -3.694 0.598
C 0.351 -3.490 0.227
C -0.121 -2.100 0.554
C -0.564 -1.782 1.839
C -0.965 -0.490 2.154
C -0.922 0.510 1.189
C -0.475 0.209 -0.097
C -0.407 1.222 -1.195
O -0.329 0.903 -2.371
N -0.438 2.526 -0.818
C -0.307 3.560 -1.800
C -0.098 4.885 -1.129
O -0.029 5.020 0.068
C -0.086 -1.093 -0.405
H 2.453 -2.995 0.052
H 2.145 -4.706 0.363
H 1.974 -3.523 1.663
H -0.264 -4.216 0.761
H 0.213 -3.676 -0.838
H -0.606 -2.556 2.594
H -1.323 -0.262 3.148
H -1.267 1.503 1.441
H -0.323 2.801 0.142
H 0.533 3.370 -2.476
H -1.192 3.629 -2.440
H -0.008 5.749 -1.806
H 0.238 -1.303 -1.416

Rotational constants (GHz): 1.565, 0.305, 0.274

## O=NOC[C@H](O)CF, C3H6FNO3

14
O=NOC[C@H](O)CF
O -3.396 -1.133 0.512
N -2.258 -1.364 0.637
O -1.518 -0.163 0.866
C -0.128 -0.476 0.964
C 0.578 -0.173 -0.342
O 1.929 -0.530 -0.138
C 0.458 1.284 -0.713
F 1.177 1.489 -1.886
H -0.003 -1.528 1.214
H 0.281 0.133 1.769
H 0.132 -0.778 -1.139
H 2.425 -0.245 -0.910
H -0.577 1.569 -0.892
H 0.899 1.915 0.059

Rotational constants (GHz): 4.096, 0.972, 0.854

## O=C(CCl)Nc1ncc[nH]1, C5H6ClN3O

16
O=C(CCl)Nc1ncc[nH]1
O -1.073 -0.895 -1.470
C -1.450 -0.441 -0.400
C -2.927 -0.528 -0.072
Cl -3.411 0.155 1.496
N -0.638 0.134 0.509
C 0.735 0.293 0.354
N 1.496 0.859 1.252
C 2.761 0.809 0.701
C 2.731 0.208 -0.524
N 1.409 -0.123 -0.740
H -3.211 -1.576 -0.083
H -3.473 -0.004 -0.850
H -1.025 0.486 1.370
H 3.611 1.209 1.223
H 3.497 -0.008 -1.244
H 0.969 -0.580 -1.522

Rotational constants (GHz): 2.881, 0.603, 0.500